Acidities of CC(C)c1cc(CO)cc(Cl)n1, computed (isolated molecules, 298.15 K, ±0.5 kcal/mol)

ion formed: atom | deprotonation enthalpy (kcal/mol)
CC(C)c1cc(C[O-])cc(Cl)n1: O | 359.0